Acidities, calculated (gas phase, 298.15 K, from a machine-learned potential, ±0.02 eV):

N#CC1CCCCO1

ion formed: atom; deprotonation enthalpy (eV)
N#C[C-]1CCCCO1: C; 16.316

NC1CCCC(CO)O1

NC1CCCC(C[O-])O1: O; 16.240